Distorted molecules, calculated positions (Å) and forces (eV/Å, ±0.009). Atoms in the order of the SMILES, hydrogens last

**C=CCBCBr**

Energy above the relaxed shape: 2.603 eV

| atom | x (Å) | y (Å) | z (Å) | Fx (eV/Å) | Fy (eV/Å) | Fz (eV/Å) |
| --- | --- | --- | --- | --- | --- | --- |
| C1 | -2.162 | -0.040 | 0.259 | 3.175 | 1.837 | 0.246 |
| C2 | -0.976 | -0.182 | 0.815 | 2.270 | 0.478 | 1.884 |
| C3 | 0.247 | 0.838 | 0.734 | -1.386 | -2.837 | 0.281 |
| B4 | 1.241 | 0.398 | -0.391 | 4.275 | 4.180 | 3.547 |
| C5 | 1.208 | -0.551 | -1.441 | -9.297 | -3.446 | 6.914 |
| Br6 | 1.940 | -1.822 | 0.045 | 0.248 | 0.443 | -0.438 |
| H7 | -2.887 | -0.664 | 0.455 | -3.549 | -3.409 | 0.773 |
| H8 | -2.432 | 0.856 | -0.158 | -0.464 | 1.971 | -1.497 |
| H9 | -0.824 | -1.052 | 1.509 | 0.096 | 0.735 | -0.994 |
| H10 | -0.070 | 1.767 | 0.373 | -0.985 | 1.687 | -0.538 |
| H11 | 0.702 | 1.059 | 1.726 | -0.167 | -0.556 | -0.788 |
| H12 | 2.410 | 0.982 | -0.375 | -1.613 | -0.365 | 0.137 |
| H13 | 1.635 | -0.821 | -2.187 | 5.866 | -2.230 | -8.926 |
| H14 | 0.188 | -1.163 | -1.426 | 1.532 | 1.512 | -0.601 |

**CC[C@@H]1C=C[C@@H](C(F)(F)F)C=C1**

Energy above the relaxed shape: 5.418 eV

| atom | x (Å) | y (Å) | z (Å) | Fx (eV/Å) | Fy (eV/Å) | Fz (eV/Å) |
| --- | --- | --- | --- | --- | --- | --- |
| C1 | 0.184 | -0.457 | 2.615 | -1.683 | 4.005 | -2.703 |
| C2 | 0.998 | -1.223 | 1.673 | -4.419 | -6.130 | 0.267 |
| C3 | 0.788 | -1.074 | 0.201 | 3.206 | 0.613 | -1.523 |
| C4 | 1.282 | 0.287 | -0.168 | -0.738 | 4.384 | 0.234 |
| C5 | 0.540 | 1.408 | -0.611 | 0.647 | -6.927 | 1.481 |
| C6 | -0.851 | 1.153 | -1.036 | 3.822 | -7.118 | -2.531 |
| C7 | -0.910 | 1.326 | -2.524 | -7.978 | -5.193 | 3.597 |
| F8 | -0.781 | 2.445 | -2.785 | 4.652 | 13.660 | -2.592 |
| F9 | -2.323 | 1.317 | -2.917 | -0.777 | -2.518 | 0.623 |
| F10 | -0.344 | 0.613 | -3.364 | 2.741 | -3.794 | -1.819 |
| C11 | -1.357 | -0.278 | -0.684 | 2.503 | -0.893 | -0.618 |
| C12 | -0.576 | -1.277 | -0.200 | 1.392 | 8.702 | -1.778 |
| H13 | 0.541 | -0.532 | 3.555 | 0.625 | -1.125 | 3.267 |
| H14 | -0.936 | -0.533 | 2.519 | 1.309 | -0.044 | 0.190 |
| H15 | 0.500 | 0.626 | 2.446 | -1.024 | -0.709 | -0.115 |
| H16 | 0.669 | -2.412 | 1.976 | 1.184 | 2.643 | -1.044 |
| H17 | 1.948 | -1.149 | 1.929 | 4.484 | 0.308 | 0.967 |
| H18 | 1.568 | -1.741 | -0.441 | -1.886 | 0.745 | 1.684 |
| H19 | 2.254 | 0.605 | 0.250 | -0.100 | -0.699 | -0.598 |
| H20 | 1.016 | 2.236 | -0.917 | 1.563 | 3.073 | -0.524 |
| H21 | -1.441 | 1.659 | -0.491 | -4.692 | 4.909 | 2.639 |
| H22 | -2.218 | -0.623 | -1.193 | -1.320 | 0.302 | 0.023 |
| H23 | -0.916 | -2.130 | -0.093 | -3.513 | -8.195 | 0.873 |

**O=C1N[C@H](c2ccc(Cl)cc2)[C@H]1C1CCC1**

Energy above the relaxed shape: 4.368 eV

| atom | x (Å) | y (Å) | z (Å) | Fx (eV/Å) | Fy (eV/Å) | Fz (eV/Å) |
| --- | --- | --- | --- | --- | --- | --- |
| O1 | -2.073 | 0.124 | 2.553 | 1.898 | 0.754 | -4.721 |
| C2 | -1.393 | 0.318 | 1.470 | -0.025 | -0.802 | 4.892 |
| N3 | -0.645 | 1.395 | 1.095 | -0.986 | 3.923 | 3.523 |
| C4 | 0.241 | 0.726 | 0.181 | -1.776 | 1.217 | -1.809 |
| C5 | -0.032 | 1.276 | -1.208 | 3.248 | -0.286 | -2.858 |
| C6 | 1.129 | 1.247 | -2.116 | -1.233 | -1.893 | 9.331 |
| C7 | 1.144 | 1.610 | -3.304 | -2.919 | 2.670 | -10.985 |
| C8 | -0.158 | 1.914 | -3.977 | -0.451 | 2.342 | 3.191 |
| Cl9 | -0.277 | 2.664 | -5.589 | 0.347 | -0.907 | 1.057 |
| C10 | -1.310 | 2.213 | -3.034 | 4.635 | -1.426 | -6.769 |
| C11 | -1.175 | 1.785 | -1.814 | -2.404 | -1.207 | 7.552 |
| C12 | -0.544 | -0.579 | 0.489 | -0.895 | 2.544 | 1.501 |
| C13 | 0.266 | -1.589 | 1.144 | -1.048 | 0.669 | -2.476 |
| C14 | -0.356 | -2.703 | 1.816 | -7.410 | -2.327 | -0.996 |
| C15 | 0.700 | -2.778 | 2.738 | 3.145 | -0.385 | 4.355 |
| C16 | 1.088 | -1.307 | 2.309 | 2.563 | 0.096 | 1.985 |
| H17 | -0.606 | 2.399 | 1.660 | 0.042 | -3.472 | -2.129 |
| H18 | 1.313 | 0.773 | 0.391 | -0.253 | -0.249 | 0.242 |
| H19 | 2.062 | 1.041 | -1.659 | 0.827 | -0.456 | 0.542 |
| H20 | 1.994 | 1.671 | -3.986 | 0.038 | -0.186 | 0.554 |
| H21 | -2.167 | 2.470 | -3.538 | -2.035 | 0.929 | -0.457 |
| H22 | -2.097 | 1.889 | -1.102 | 1.582 | -0.157 | -1.301 |
| H23 | -1.164 | -0.832 | -0.305 | -0.671 | -1.165 | -1.615 |
| H24 | 0.806 | -1.952 | 0.353 | 2.128 | -1.147 | -1.830 |
| H25 | -1.274 | -2.326 | 2.337 | 0.497 | -0.165 | -0.409 |
| H26 | -0.758 | -3.633 | 1.249 | 1.064 | 1.408 | 0.699 |
| H27 | 1.379 | -3.505 | 2.330 | 1.030 | -0.131 | 0.394 |
| H28 | 0.487 | -2.992 | 3.854 | 0.412 | 0.273 | -1.842 |
| H29 | 0.687 | -0.538 | 2.945 | -0.580 | 0.084 | 0.501 |
| H30 | 2.163 | -1.020 | 2.187 | -0.769 | -0.548 | -0.121 |

**COC[C@H](NOC(C)=O)C(=O)O**

Energy above the relaxed shape: 0.611 eV

| atom | x (Å) | y (Å) | z (Å) | Fx (eV/Å) | Fy (eV/Å) | Fz (eV/Å) |
| --- | --- | --- | --- | --- | --- | --- |
| C1 | 2.825 | -1.861 | -1.095 | -7.420 | -2.768 | 6.530 |
| O2 | 1.722 | -0.909 | -1.188 | 0.942 | 0.260 | -0.783 |
| C3 | 0.599 | -1.144 | -0.354 | 0.471 | -0.408 | 0.018 |
| C4 | -0.447 | -0.086 | -0.659 | 0.050 | 0.056 | -0.059 |
| N5 | -1.544 | -0.229 | 0.289 | 0.018 | -0.018 | 0.012 |
| O6 | -1.138 | 0.390 | 1.518 | -0.003 | 0.013 | 0.005 |
| C7 | -1.440 | 1.715 | 1.593 | -0.003 | -0.014 | -0.014 |
| C8 | -0.978 | 2.279 | 2.901 | 0.005 | 0.015 | 0.000 |
| O9 | -2.003 | 2.310 | 0.715 | 0.003 | -0.001 | 0.006 |
| C10 | -1.039 | -0.202 | -2.062 | 0.020 | 0.003 | -0.031 |
| O11 | -2.208 | -0.049 | -2.281 | -0.004 | 0.003 | 0.010 |
| O12 | -0.160 | -0.451 | -3.037 | -0.034 | -0.002 | 0.006 |
| H13 | 2.345 | -2.885 | -1.256 | 1.027 | 1.087 | -0.275 |
| H14 | 3.543 | -1.641 | -1.686 | 4.623 | 1.674 | -3.999 |
| H15 | 3.089 | -1.887 | 0.016 | 0.313 | 0.142 | -1.503 |
| H16 | 0.186 | -2.141 | -0.536 | -0.015 | -0.013 | 0.009 |
| H17 | 0.886 | -1.074 | 0.698 | -0.008 | -0.003 | 0.029 |
| H18 | 0.021 | 0.904 | -0.597 | -0.011 | -0.014 | -0.007 |
| H19 | -2.317 | 0.335 | -0.065 | 0.005 | -0.002 | -0.006 |
| H20 | -1.280 | 1.630 | 3.718 | 0.002 | -0.002 | 0.000 |
| H21 | -1.395 | 3.272 | 3.025 | 0.007 | -0.009 | 0.001 |
| H22 | 0.110 | 2.336 | 2.901 | -0.011 | 0.000 | 0.000 |
| H23 | 0.722 | -0.584 | -2.641 | 0.026 | -0.001 | 0.049 |

**CP(C)CC(=O)O/N=C\C(F)(F)F**

Energy above the relaxed shape: 0.998 eV

| atom | x (Å) | y (Å) | z (Å) | Fx (eV/Å) | Fy (eV/Å) | Fz (eV/Å) |
| --- | --- | --- | --- | --- | --- | --- |
| C1 | -1.163 | 0.179 | 1.529 | 0.020 | 0.014 | -0.002 |
| P2 | -2.136 | 1.088 | 0.266 | -0.113 | 0.040 | 0.248 |
| C3 | -1.532 | 2.789 | 0.581 | -1.351 | 0.981 | 3.273 |
| C4 | -1.178 | 0.677 | -1.284 | 0.037 | 0.076 | -0.030 |
| C5 | 0.298 | 0.754 | -1.098 | -0.003 | -0.049 | 0.005 |
| O6 | 0.986 | 1.727 | -1.108 | 0.006 | 0.038 | 0.005 |
| O7 | 0.772 | -0.527 | -0.832 | -0.001 | 0.004 | -0.008 |
| N8 | 2.134 | -0.538 | -0.542 | -0.009 | 0.016 | 0.000 |
| C9 | 2.523 | -1.719 | -0.271 | 0.018 | -0.025 | -0.001 |
| C10 | 1.668 | -2.965 | -0.245 | -0.019 | 0.022 | 0.007 |
| F11 | 0.697 | -2.884 | 0.665 | 0.009 | -0.005 | -0.008 |
| F12 | 1.108 | -3.218 | -1.424 | 0.003 | -0.002 | -0.003 |
| F13 | 2.434 | -4.011 | 0.074 | 0.008 | -0.004 | 0.006 |
| H14 | -0.116 | 0.488 | 1.564 | -0.026 | 0.000 | 0.002 |
| H15 | -1.615 | 0.371 | 2.502 | 0.001 | 0.008 | -0.012 |
| H16 | -1.210 | -0.892 | 1.338 | -0.001 | -0.020 | -0.007 |
| H17 | -0.445 | 2.858 | 0.586 | -0.042 | 0.096 | 0.277 |
| H18 | -1.926 | 3.463 | -0.178 | -0.128 | 0.134 | 0.229 |
| H19 | -2.035 | 3.206 | 1.839 | 1.605 | -1.311 | -3.999 |
| H20 | -1.475 | 1.403 | -2.038 | 0.010 | -0.017 | 0.004 |
| H21 | -1.474 | -0.320 | -1.603 | -0.014 | 0.004 | 0.015 |
| H22 | 3.571 | -1.834 | -0.034 | -0.009 | -0.001 | 0.002 |

**C=C/C=C(\CCl)C(=O)C(=C)C**

Energy above the relaxed shape: 1.025 eV

| atom | x (Å) | y (Å) | z (Å) | Fx (eV/Å) | Fy (eV/Å) | Fz (eV/Å) |
| --- | --- | --- | --- | --- | --- | --- |
| C1 | -2.087 | 1.230 | 2.706 | -2.872 | 0.860 | -4.624 |
| C2 | -1.883 | 1.160 | 1.300 | -0.894 | 1.004 | 3.150 |
| C3 | -0.699 | 0.596 | 0.744 | -1.576 | 1.071 | -3.405 |
| C4 | -0.392 | 0.581 | -0.603 | -2.028 | 2.154 | 1.530 |
| C5 | -1.249 | 1.307 | -1.645 | -1.446 | -0.770 | 2.420 |
| Cl6 | -2.369 | 0.074 | -2.330 | -0.154 | 0.020 | -0.118 |
| C7 | 0.887 | 0.108 | -1.046 | -1.075 | -2.457 | 1.580 |
| O8 | 1.435 | 0.513 | -2.006 | 1.766 | 2.168 | -3.282 |
| C9 | 1.446 | -1.081 | -0.419 | 0.905 | -3.614 | 1.897 |
| C10 | 0.679 | -2.088 | 0.164 | 1.239 | 1.854 | -0.673 |
| C11 | 2.989 | -1.285 | -0.557 | -1.738 | 1.197 | -0.112 |
| H12 | -1.436 | 0.765 | 3.346 | 1.453 | -0.881 | 1.560 |
| H13 | -3.100 | 1.599 | 3.058 | 1.665 | -0.343 | -0.259 |
| H14 | -2.601 | 1.652 | 0.636 | 0.150 | -0.381 | 0.360 |
| H15 | -0.057 | 0.175 | 1.399 | 2.127 | -1.380 | 1.966 |
| H16 | -1.907 | 2.136 | -1.255 | 0.990 | -0.951 | -0.343 |
| H17 | -0.655 | 1.613 | -2.431 | 1.184 | 0.790 | -1.521 |
| H18 | 1.119 | -2.981 | 0.603 | 0.141 | 0.182 | -0.352 |
| H19 | -0.387 | -1.998 | 0.262 | -0.212 | 0.090 | -0.087 |
| H20 | 3.314 | -2.172 | -0.073 | 0.060 | -0.952 | 0.110 |
| H21 | 3.440 | -0.475 | -0.003 | 0.368 | 0.425 | -0.082 |
| H22 | 3.300 | -1.223 | -1.604 | -0.052 | -0.090 | 0.289 |

**O=C(/C=C\[C@H](O)C(=O)O)Cc1ccccc1**

Energy above the relaxed shape: 2.828 eV

| atom | x (Å) | y (Å) | z (Å) | Fx (eV/Å) | Fy (eV/Å) | Fz (eV/Å) |
| --- | --- | --- | --- | --- | --- | --- |
| O1 | 0.122 | 1.028 | 1.726 | -0.658 | 1.490 | 1.280 |
| C2 | 0.509 | 0.203 | 0.953 | -1.409 | -4.239 | -1.623 |
| C3 | -0.285 | -1.063 | 0.565 | -0.729 | 0.870 | 2.270 |
| C4 | -1.164 | -1.634 | 1.457 | 3.280 | 3.339 | -0.892 |
| C5 | -1.453 | -1.193 | 2.842 | -4.784 | -0.231 | -1.328 |
| O6 | -1.941 | -2.288 | 3.527 | -0.882 | -0.939 | 1.262 |
| C7 | -2.730 | -0.150 | 2.754 | -1.820 | -9.196 | 3.929 |
| O8 | -3.827 | -0.565 | 3.158 | 1.724 | 0.777 | -0.687 |
| O9 | -2.498 | 0.915 | 2.291 | 0.928 | 8.021 | -3.132 |
| C10 | 1.767 | 0.258 | 0.222 | 2.076 | 2.485 | 0.949 |
| C11 | 1.465 | 0.591 | -1.203 | 2.443 | -2.704 | -2.335 |
| C12 | 1.946 | -0.312 | -2.248 | -1.341 | 1.218 | -1.420 |
| C13 | 1.691 | -0.108 | -3.704 | -1.990 | 6.431 | 11.327 |
| C14 | 1.111 | 1.118 | -3.897 | -2.159 | 0.304 | -4.557 |
| C15 | 0.627 | 1.994 | -2.968 | 1.334 | -0.419 | 2.873 |
| C16 | 0.901 | 1.759 | -1.596 | -1.153 | 0.814 | -1.093 |
| H17 | -0.042 | -1.548 | -0.368 | -0.086 | 0.093 | -0.096 |
| H18 | -1.619 | -2.485 | 1.169 | -1.578 | -2.757 | -0.693 |
| H19 | -0.713 | -0.690 | 3.342 | 2.102 | 1.042 | 1.139 |
| H20 | -2.916 | -2.170 | 3.749 | 1.606 | 0.429 | -0.652 |
| H21 | -1.553 | 1.078 | 2.113 | 0.471 | -0.118 | -0.205 |
| H22 | 2.444 | -0.582 | 0.375 | -0.502 | -0.345 | -0.263 |
| H23 | 2.287 | 1.115 | 0.733 | -0.077 | -0.482 | -0.765 |
| H24 | 2.529 | -1.159 | -1.972 | 0.153 | -0.640 | 0.368 |
| H25 | 2.018 | -0.763 | -4.261 | 2.966 | -6.028 | -6.187 |
| H26 | 0.765 | 1.365 | -4.950 | 0.791 | -0.224 | 1.089 |
| H27 | 0.157 | 2.911 | -3.183 | -0.458 | 0.703 | -0.743 |
| H28 | 0.624 | 2.482 | -0.852 | -0.248 | 0.304 | 0.179 |

**c1coc([C@H]2OCOO2)c1**

Energy above the relaxed shape: 3.702 eV

| atom | x (Å) | y (Å) | z (Å) | Fx (eV/Å) | Fy (eV/Å) | Fz (eV/Å) |
| --- | --- | --- | --- | --- | --- | --- |
| C1 | 1.737 | -1.709 | 1.416 | 3.186 | -3.889 | -4.502 |
| C2 | 1.012 | -0.899 | 2.033 | 0.588 | -1.121 | 10.293 |
| O3 | 0.243 | -0.162 | 1.492 | -4.097 | 5.871 | -8.709 |
| C4 | 0.615 | -0.350 | 0.096 | 0.793 | -4.501 | 0.335 |
| C5 | -0.164 | 0.104 | -1.005 | -1.660 | 6.167 | 3.371 |
| O6 | -1.542 | 0.157 | -0.852 | -2.477 | 1.753 | 0.121 |
| C7 | -2.027 | 1.577 | -0.977 | 4.907 | 1.274 | 3.094 |
| O8 | -0.907 | 2.277 | -1.729 | -0.939 | -2.366 | 2.933 |
| O9 | 0.179 | 1.643 | -0.837 | -0.734 | -0.822 | -2.270 |
| C10 | 1.479 | -1.509 | 0.044 | -2.065 | 3.629 | 0.169 |
| H11 | 2.250 | -2.472 | 1.841 | 1.659 | -1.817 | 1.108 |
| H12 | 0.857 | -0.800 | 3.076 | 0.628 | -0.468 | 1.267 |
| H13 | -0.007 | -0.190 | -1.953 | 1.612 | -1.255 | -2.989 |
| H14 | -2.146 | 2.148 | 0.143 | 0.539 | -1.980 | -3.019 |
| H15 | -2.865 | 1.764 | -1.533 | -2.186 | -0.539 | -1.519 |
| H16 | 1.758 | -1.998 | -0.879 | 0.246 | 0.063 | 0.319 |